Conformers of CCO[C@@H]1c2cnccc2NCC[C@H]1F (calculated, gas phase, atoms numbered as in the SMILES, hydrogens last, machine-learned potential, ±0.4 kJ/mol)

| conformer | shape | ΔE (kJ/mol) |
| --- | --- | --- |
| 1 | C1-C2-O3-C4 -176°; C2-O3-C4-C5 -66° | 0.00 |
| 2 | C1-C2-O3-C4 -175°; C2-O3-C4-C5 -63° | 3.47 |
| 3 | C1-C2-O3-C4 -73°; C2-O3-C4-C5 -65° | 4.69 |
| 4 | C1-C2-O3-C4 -177°; C2-O3-C4-C5 -70° | 4.99 |
| 5 | C1-C2-O3-C4 103°; C2-O3-C4-C5 -65° | 5.65 |